**Conformers (computed, isolated molecules, atoms numbered as in the SMILES, hydrogens last, ±0.004 eV)**

CC[C@H]1C=CCC1

conformer	shape	energy above the lowest (eV)
1	C1-C2-C3-C4 179°	0.000
2	C1-C2-C3-C4 68°	0.011
3	C1-C2-C3-C4 173°	0.017
4	C1-C2-C3-C4 -61°	0.026
5	C1-C2-C3-C4 -52°	0.043

c1cc(/N=N/[C@H]2CCCCN2)ncn1

conformer	shape	energy above the lowest (eV)
1	C2-C3-N4-N5 -21°; N4-N5-C6-C7 -139°; N5 on C6 axial	0.000
2	C2-C3-N4-N5 34°; N4-N5-C6-C7 -102°; N5 on C6 equatorial	0.052
3	C2-C3-N4-N5 -37°; N4-N5-C6-C7 96°; N5 on C6 equatorial	0.066
4	C2-C3-N4-N5 -141°; N4-N5-C6-C7 -105°; N5 on C6 equatorial	0.122
5	C2-C3-N4-N5 31°; N4-N5-C6-C7 117°	0.257

O=Cc1ccc2ccc(CO)cc2n1

conformer	shape	energy above the lowest (eV)
1	O1-C2-C3-C4 -1°; C8-C9-C10-O11 -53°; C9-C10-O11-H22 -60°	0.000
2	O1-C2-C3-C4 -1°; C8-C9-C10-O11 -179°; C9-C10-O11-H22 -179°	0.041
3	O1-C2-C3-C4 0°; C8-C9-C10-O11 33°; C9-C10-O11-H22 -174°	0.043
4	O1-C2-C3-C4 179°; C8-C9-C10-O11 -54°; C9-C10-O11-H22 -60°	0.213
5	O1-C2-C3-C4 179°; C8-C9-C10-O11 47°; C9-C10-O11-H22 -176°	0.257

CC(C)(C)[C@H]1CC[C@H](OC(F)(F)F)C1

conformer	shape	energy above the lowest (eV)
1	C1-C2-C5-C6 -63°; C7-C8-O9-C10 149°; C8-O9-C10-F11 -63°	0.000
2	C1-C2-C5-C6 -65°; C7-C8-O9-C10 100°; C8-O9-C10-F11 -56°	0.002
3	C1-C2-C5-C6 -60°; C7-C8-O9-C10 91°; C8-O9-C10-F11 64°	0.012
4	C1-C2-C5-C6 -60°; C7-C8-O9-C10 156°; C8-O9-C10-F11 -62°	0.014
5	C1-C2-C5-C6 -58°; C7-C8-O9-C10 79°; C8-O9-C10-F11 -63°	0.027

CC(C)(C)[C@H]1CC[C@@H](OC(F)(F)F)C1

conformer	shape	energy above the lowest (eV)
1	C1-C2-C5-C6 174°; C7-C8-O9-C10 -150°; C8-O9-C10-F11 -176°	0.000
2	C1-C2-C5-C6 -65°; C7-C8-O9-C10 -151°; C8-O9-C10-F11 -57°	0.035
3	C1-C2-C5-C6 -65°; C7-C8-O9-C10 -90°; C8-O9-C10-F11 -64°	0.038
4	C1-C2-C5-C6 -55°; C7-C8-O9-C10 34°; C8-O9-C10-F11 171°	0.146
5	C1-C2-C5-C6 179°; C7-C8-O9-C10 81°; C8-O9-C10-F11 -42°	0.164

FCO/C=C\Br

conformer	shape	energy above the lowest (eV)
1	F1-C2-O3-C4 72°; C2-O3-C4-C5 180°	0.000
2	F1-C2-O3-C4 -72°; C2-O3-C4-C5 -3°	0.149
3	F1-C2-O3-C4 180°; C2-O3-C4-C5 0°	0.215